Reaction enthalpies from bond strengths, calculated (isolated molecules, 298.15 K, bond dissociation enthalpies in kcal/mol, ±0.5 kcal/mol)

COCC(=O)CBr + [H][H] (hydrogen) -> O=CCBr + COC (dimethyl ether): ΔH -2.2 kcal/mol
  broken: C-C in COCC(=O)CBr 78.5, H-H in [H][H] (hydrogen) 104.1
  formed: C-H in O=CCBr 88.7, C-H in COC (dimethyl ether) 96.1

CCCCC(F)(F)F + Cl (hydrogen chloride) -> CCCCl + CC(F)(F)F: ΔH 4.9 kcal/mol
  broken: C-C in CCCCC(F)(F)F 93.1, Cl-H in Cl (hydrogen chloride) 103.0
  formed: C-Cl in CCCCl 85.1, C-H in CC(F)(F)F 106.1

C=CCCOC(=O)OC + O (water) -> C=CCCO + COC(=O)O: ΔH 3.1 kcal/mol
  broken: C-O in C=CCCOC(=O)OC 90.2, O-H in O (water) 118.6
  formed: C-O in C=CCCO 95.5, O-H in COC(=O)O 110.2

NCCCS + CCl (chloromethane) -> CC(N)CCS + Cl (hydrogen chloride): ΔH -10.5 kcal/mol
  broken: C-H in NCCCS 92.0, C-Cl in CCl (chloromethane) 83.6
  formed: C-C in CC(N)CCS 83.1, H-Cl in Cl (hydrogen chloride) 103.0